**Enthalpies of isomers (computed, isolated molecules, 298.15 K)**

**C6H5FO (±1.5 kJ/mol)**

isomer,enthalpy above the lowest of these (kJ/mol)
C#C[C@H](C=O)/C=C/F,7.3
C#CCC(=C=O)CF,0.0

**C11H14N2O3 (±3 kJ/mol)**

isomer,enthalpy above the lowest of these (kJ/mol)
COC(=O)[C@H](N)C(=O)NCc1ccccc1,29.5
CC(=O)CNC(=O)[C@H](N)Oc1ccccc1,77.8
CC(=O)O[C@H](N)C(=O)NCc1ccccc1,0.0
N[C@H](C(=O)NCOc1ccccc1)[C@@H]1CO1,186.7

**C13H16N4O3S (±1.3 kJ/mol)**

isomer,enthalpy above the lowest of these (kJ/mol)
O=C(O[C@H]1c2c[nH]cc2CNCC[C@@H]1CO)c1cnsn1,3.6
O=C(O[C@H]1c2c[nH]cc2CNCC[C@H]1CO)c1cnsn1,0.0